# Enthalpies of isomers, calculated (isolated molecules, 298.15 K)

## C4H4F5NO (±0.9 kJ/mol)

isomer: ΔH relative to the lowest isomer listed (kJ/mol)
FC(F)[C@H]1C[N@]1OC(F)(F)F: 0.0
FC(F)[C@H]1C[N@@]1OC(F)(F)F: 7.4

## C6H4F3NO2 (±0.9 kJ/mol)

FC(F)(F)O/C=C\c1cocn1: 0.0
FC(F)(F)O/C=C/c1cocn1: 1.1

## C9H17N (±0.8 kJ/mol)

C=CC/C=N/CC(C)(C)C: 0.0
C=CC/C=N\CC(C)(C)C: 12.8

## C10H13ClS (±2 kJ/mol)

CSC[C@H](Cl)Cc1ccccc1: 18.3
Cc1cc(Cl)c(S)c(C(C)C)c1: 0.0
C=CCCC[C@H](Cl)c1cccs1: 97.3
Cl[C@H](CCc1cccs1)C1CC1: 107.3

## C16H27N3 (±1.2 kJ/mol)

C(#CN1CN[C@H]2CCC[C@@H]2C1)C1CCCNCCC1: 0.0
C(#CN1CN[C@H]2CCC[C@H]2C1)C1CCCNCCC1: 1.5

## C9H15NO3 (±1 kJ/mol)

CC(=O)O[C@@H]1CC[C@H](C(N)=O)CC1: 1.0
CC(=O)O[C@@H]1CC[C@@H](C(N)=O)CC1: 0.0

## C7H13NO (±1.7 kJ/mol)

CO[C@H]1CCC=C1CN: 65.8
CC(C)/C=C/[C@H](N)C=O: 42.9
C/N=C(/CO)CC1CC1: 110.5
C=C[C@H](N)CCC(C)=O: 22.9
C=CO[C@H](N)/C=C/CC: 96.5
C=CCC/N=C(\C)OC: 74.1
COC/C=N/CC1CC1: 171.1
CC/C(CC(C)=O)=N\C: 12.2
C=C(C)C/N=C(\C)OC: 61.2
C=C(C)CC(=O)N(C)C: 0.0
C=CCC/N=C/COC: 144.1
C=C(C)C[C@H](N)CC=O: 38.3

## C8H12 (±1.5 kJ/mol)

C#C[C@H]1CCC[C@@H]1C: 0.0
CCCC#CC1CC1: 82.3
C#CCC(C)(C)C=C: 56.9